## Computed tautomeric equilibria (isolated molecules, 298.15 K, ±1.7 kJ/mol)

tautomer A: tautomer B; ΔH (A to B) (kJ/mol); ΔG (A to B) (kJ/mol); B at equilibrium (%)
- NCCOC(=O)C(O)F: NCCOC(O)=C(O)F; 123; 127; <1
- NCCOC(=O)C(O)F: NCCOC(O)C(=O)F; 31; 36; <1